Calculated electron affinities of radicals (isolated molecules, 298.15 K, machine-learned potential, ±1.9 kJ/mol)

radical: anion, electron affinity (kJ/mol)
- FC1=CC=C(Cl)[N]1: Fc1ccc(Cl)[n-]1, 241
- N#C[CH]c1ccc[nH]1: N#C[CH-]c1ccc[nH]1, 150
- N#CCC1=CC=C[N]1: N#CCc1ccc[n-]1, 247
- N#Cc1ccc([NH])[nH]1: N#Cc1ccc([NH-])[nH]1, 183
- N#CC1=CC=C(N)[N]1: N#Cc1ccc(N)[n-]1, 232
- N#Cc1ccc([O])[nH]1: N#Cc1ccc([O-])[nH]1, 230
- N#CC1=CC=C(O)[N]1: N#Cc1ccc(O)[n-]1, 265
- [NH]Cc1ccc(N)[nH]1: [NH-]Cc1ccc(N)[nH]1, 112
- [NH]c1ccc(CN)[nH]1: [NH-]c1ccc(CN)[nH]1, 95
- NCC1=CC=C(N)[N]1: NCc1ccc(N)[n-]1, 157